Distorted molecules: computed positions (Å) and forces (meV/Å, ±9); atoms in the order of the SMILES, hydrogens last

# C=C(C)C[C@H](CC=O)c1ccc(C)cc1

Energy above the relaxed shape: 10278 meV

atom x y z Fx Fy Fz
C1 0.234 -1.212 -2.845 -3161 -3186 -510
C2 -0.294 -0.079 -2.356 -454 -483 -4349
C3 -1.820 0.231 -2.741 1365 -768 5890
C4 0.687 1.013 -2.087 -4236 -1764 5118
C5 0.138 1.453 -0.616 8416 -2871 479
C6 1.236 2.391 -0.058 -630 626 -4531
C7 0.639 3.141 0.987 10298 1920 493
O8 -0.460 3.281 1.117 -9468 1307 2049
C9 -0.059 0.472 0.431 9095 -7689 837
C10 -1.004 0.032 1.236 -3374 2441 -1110
C11 -1.185 -0.941 2.122 5987 -4031 234
C12 0.038 -1.935 2.269 -11795 3644 2385
C13 -0.285 -3.021 3.080 1352 -2866 6364
C14 1.071 -1.688 1.616 9898 -58 -5118
C15 1.169 -0.666 0.717 481 6085 -4678
H16 1.197 -1.576 -2.969 2298 641 458
H17 -0.358 -2.175 -3.179 118 2277 725
H18 -1.879 1.167 -3.127 109 2441 -2339
H19 -2.348 0.752 -1.581 743 -2562 -3005
H20 -2.279 -0.601 -3.315 -29 812 973
H21 1.612 0.701 -1.746 2132 -691 -847
H22 0.534 1.926 -2.509 223 2070 -2161
H23 -0.716 1.823 -0.649 -7216 4542 -1063
H24 2.249 2.024 0.091 -325 -477 219
H25 1.360 3.214 -0.922 50 -1267 1760
H26 1.485 3.770 1.488 -1220 -364 427
H27 -1.791 0.575 0.865 -3473 1425 522
H28 -2.039 -1.178 2.651 -1623 -172 764
H29 -0.768 -2.724 4.152 442 -387 -2728
H30 -0.839 -3.927 2.714 891 983 51
H31 0.769 -3.210 3.527 -1495 -1304 -671
H32 2.082 -2.339 1.569 -2560 922 658
H33 2.188 -0.433 -0.057 -2840 -1200 2703

# NC[C@](N)(O)C(F)F

Energy above the relaxed shape: 5792 meV

atom x y z Fx Fy Fz
N1 -1.300 1.567 0.360 -390 -766 5303
C2 -0.093 0.697 0.813 -10507 -3402 -4718
C3 0.074 -0.532 -0.287 -7466 8782 -284
N4 0.537 0.273 -1.337 -5862 -4988 -7198
O5 -1.206 -1.086 -0.343 3071 -3643 -1197
C6 0.845 -1.420 0.268 2443 -10267 4202
F7 1.244 -2.467 -0.526 761 49 -1868
F8 1.854 -0.889 0.793 5638 2547 1528
H9 -1.697 2.299 1.185 1900 -2712 -3169
H10 -1.065 2.015 -0.456 639 1690 -1996
H11 0.704 1.099 0.863 10044 5731 549
H12 -0.348 0.283 1.672 -1180 -1808 3988
H13 1.391 0.619 -1.314 5008 1524 571
H14 0.485 -0.491 -2.467 478 2879 4206
H15 -1.808 -0.430 -0.423 -2915 3588 -356
H16 0.482 -2.073 1.056 -1662 797 441

# C=C[C@H](C=O)C(C)=O

Energy above the relaxed shape: 1942 meV

atom x y z Fx Fy Fz
C1 -0.361 -2.081 -1.001 -4476 -9756 717
C2 -0.101 -0.893 -0.842 3492 8380 -1426
C3 -0.715 0.139 0.069 -2944 -2564 -1181
C4 -1.122 1.430 -0.597 5005 -315 -6189
O5 -0.575 1.819 -1.708 -2297 -1493 4359
C6 0.141 0.444 1.204 -3106 2194 6823
C7 1.595 0.601 1.022 -15 -304 2638
O8 -0.465 0.729 2.358 2884 -1346 -4976
H9 0.039 -2.878 -1.677 107 1463 455
H10 -1.242 -2.573 -0.374 1765 1056 -1050
H11 0.660 -0.459 -1.539 -410 -220 736
H12 -1.723 -0.350 0.361 1516 951 378
H13 -1.785 2.035 -0.128 -2217 1840 1579
H14 1.976 -0.405 0.876 514 113 -330
H15 1.731 1.245 0.208 642 643 -1420
H16 2.025 1.062 1.959 -460 -643 -1115